Bonds broken and formed, calculated (gas phase, 298.15 K, bond dissociation enthalpies in kcal/mol, machine-learned potential, ±0.5 kcal/mol):

CC(=O)C(C)(C)CS + ammonia, N → CC(=O)C(C)(C)CN + hydrogen sulfide, S
Broken: C-S in CC(=O)C(C)(C)CS 75.7, N-H in ammonia, N 107.2
Formed: C-N in CC(=O)C(C)(C)CN 86.9, S-H in hydrogen sulfide, S 90.9
ΔH = 182.9 - 177.8 = 5.1 kcal/mol

CC(C)C(N)=O + hydrogen fluoride, F → fluoromethane, CF + CCC(N)=O
Broken: C-C in CC(C)C(N)=O 82.7, F-H in hydrogen fluoride, F 136.3
Formed: C-F in fluoromethane, CF 110.3, C-H in CCC(N)=O 93.7
ΔH = 219.0 - 204.0 = 15.0 kcal/mol

NC(CF)C[N+](=O)[O-] + ammonia, N → NCC(N)C[N+](=O)[O-] + hydrogen fluoride, F
Broken: C-F in NC(CF)C[N+](=O)[O-] 113.8, N-H in ammonia, N 107.2
Formed: C-N in NCC(N)C[N+](=O)[O-] 88.9, F-H in hydrogen fluoride, F 136.3
ΔH = 221.0 - 225.2 = -4.2 kcal/mol

N#COc1nnsn1 + hydrogen chloride, Cl → Clc1nnsn1 + N#CO
Broken: C-O in N#COc1nnsn1 77.5, Cl-H in hydrogen chloride, Cl 103.0
Formed: C-Cl in Clc1nnsn1 96.9, O-H in N#CO 85.9
ΔH = 180.5 - 182.8 = -2.3 kcal/mol

CCOC(=O)C(N)Cl + water, O → CCOC(=O)C(N)(O)Cl + hydrogen, [H][H]
Broken: C-H in CCOC(=O)C(N)Cl 84.9, O-H in water, O 118.6
Formed: C-O in CCOC(=O)C(N)(O)Cl 86.8, H-H in hydrogen, [H][H] 104.1
ΔH = 203.5 - 190.9 = 12.6 kcal/mol

NC(=O)C[SiH3] + bromine, BrBr → NBr + O=C(Br)C[SiH3]
Broken: N-C in NC(=O)C[SiH3] 97.6, Br-Br in bromine, BrBr 46.0
Formed: N-Br in NBr 52.1, C-Br in O=C(Br)C[SiH3] 69.2
ΔH = 143.6 - 121.3 = 22.3 kcal/mol

Fc1cncc(S)c1 + chloromethane, CCl → methanethiol, CS + Fc1cncc(Cl)c1
Broken: S-C in Fc1cncc(S)c1 87.5, C-Cl in chloromethane, CCl 83.6
Formed: S-C in methanethiol, CS 74.4, C-Cl in Fc1cncc(Cl)c1 95.7
ΔH = 171.1 - 170.1 = 1.0 kcal/mol